Computed electron affinities of radicals (isolated molecules, 298.15 K, from a machine-learned potential, ±2 kJ/mol)

| radical | anion | electron affinity (kJ/mol) |
| --- | --- | --- |
| [CH2]C(=O)COC(=O)C[N+](=O)[O-] | [CH2-]C(=O)COC(=O)C[N+](=O)[O-] | 252.1 |
| CC(=O)[CH]OC(=O)C[N+](=O)[O-] | CC(=O)[CH-]OC(=O)C[N+](=O)[O-] | 233.4 |
| [CH2]C(=O)NCC(=O)OCC(=O)O | [CH2-]C(=O)NCC(=O)OCC(=O)O | 177.1 |
| CC(=O)[N]CC(=O)OCC(=O)O | CC(=O)[N-]CC(=O)OCC(=O)O | 299.7 |
| CC(=O)N[CH]C(=O)OCC(=O)O | CC(=O)N[CH-]C(=O)OCC(=O)O | 236.1 |
| CC(=O)NCC(=O)O[CH]C(=O)O | CC(=O)NCC(=O)O[CH-]C(=O)O | 210.8 |
| CC(=O)NCC(=O)OCC([O])=O | CC(=O)NCC(=O)OCC(=O)[O-] | 397.1 |